## Calculated enthalpies of isomers (isolated molecules, 298.15 K)

### C15H21N3O2 (±1.3 kJ/mol)

isomer: ΔH relative to the lowest isomer listed (kJ/mol)
- O=C(N[C@@H]1NC[C@@H]2CCN(CCO)[C@@H]21)c1ccccc1: 0
- O=C(N[C@@H]1NC[C@H]2CCN(CCO)[C@H]21)c1ccccc1: 5
- O=C(N[C@@H]1NC[C@H]2CCN(CCO)[C@@H]21)c1ccccc1: 51
- O=C(N[C@@H]1NC[C@@H]2CCN(CCO)[C@H]21)c1ccccc1: 67

### C5H9ClN2O (±1.7 kJ/mol)

- C/N=C(/CCl)NC(C)=O: 0
- NC(=O)[C@@H]1CCN(Cl)C1: 53
- CN(C)[C@@H]1NC(=O)[C@H]1Cl: 79

### C6H8FNO (±1.7 kJ/mol)

- CC(=O)C[C@@H](F)CC#N: 0
- N#CCCC(=O)CCF: 19
- CC(=O)N/C=C/C=C\F: 37

### C17H16N4O3 (±1.4 kJ/mol)

- NN[C@@H]1CC[C@H](OC(=O)c2cnc3ccccc3c2)c2nocc21: 0
- NN[C@@H]1CC[C@@H](OC(=O)c2cnc3ccccc3c2)c2nocc21: 1

### C9H9FN4O (±3 kJ/mol)

- CNc1nnc(OC)c2nc(F)ccc12: 0
- C=Cc1c(NO)cc(N)c2nc(F)[nH]c12: 52

### C11H8N2O (±1 kJ/mol)

- C=C/C=C(\C#N)C(=O)c1ccncc1: 0
- C=C/C=C(/C#N)C(=O)c1ccncc1: 9

### C10H16O2 (±2 kJ/mol)

- CC[C@@H]1CCC(=O)[C@@H](C(C)=O)C1: 0
- C=CC[C@@H]1C(=O)OC[C@H]1C(C)C: 39
- CC(C)(C)C[C@@H](O)c1ccco1: 80
- CC(=O)[C@H]1CC[C@H]([C@@H]2CO2)CC1: 113
- CC(=O)O/C=C(\C(C)C)C1CC1: 121
- C#C[C@@H]1COCC[C@@H](CCO)C1: 256

### C10H14N2 (±0.9 kJ/mol)

- C/C(=C\c1ccc(N)cc1)CN: 0
- C/C(=C/c1ccc(N)cc1)CN: 3